# Calculated electron affinities of radicals (gas phase, 298.15 K, from a machine-learned potential, ±3 kJ/mol)

{"radical": "C1CCC2[N]CCC3CCCCC32CC1", "anion": "C1CCC2[N-]CCC3CCCCC32CC1", "electron_affinity_kj_per_mol": 99}